Computed effects of one substituent (isolated molecules, 298.15 K, ±2 kJ/mol):

**Bond dissociation enthalpy**

substituent,molecule,product,bond dissociation enthalpy (kJ/mol)
methoxycarbonyl,COC(=O)CNS(=O)(=O)CN(C)C,COC(=O)CN[S](=O)=O + [CH2]N(C)C,270
aminomethyl,CN(C)CS(=O)(=O)NCCN,[CH2]N(C)C + NCCN[S](=O)=O,271
isopropyl,CC(C)CNS(=O)(=O)CN(C)C,CC(C)CN[S](=O)=O + [CH2]N(C)C,272
methyl,CCNS(=O)(=O)CN(C)C,CCN[S](=O)=O + [CH2]N(C)C,273
ethynyl,C#CCNS(=O)(=O)CN(C)C,C#CCN[S](=O)=O + [CH2]N(C)C,273
benzyl,CN(C)CS(=O)(=O)NCCc1ccccc1,[CH2]N(C)C + O=[S](=O)NCCc1ccccc1,273
H,CNS(=O)(=O)CN(C)C,CN[S](=O)=O + [CH2]N(C)C,274
amino,CN(C)CS(=O)(=O)NCN,[CH2]N(C)C + NCN[S](=O)=O,274
cyclopropyl,CN(C)CS(=O)(=O)NCC1CC1,[CH2]N(C)C + O=[S](=O)NCC1CC1,274
ethyl,CCCNS(=O)(=O)CN(C)C,CCCN[S](=O)=O + [CH2]N(C)C,274
vinyl,C=CCNS(=O)(=O)CN(C)C,C=CCN[S](=O)=O + [CH2]N(C)C,275
tert-butyl,CN(C)CS(=O)(=O)NCC(C)(C)C,[CH2]N(C)C + CC(C)(C)CN[S](=O)=O,275
acetoxy,CC(=O)OCNS(=O)(=O)CN(C)C,CC(=O)OCN[S](=O)=O + [CH2]N(C)C,275
phenyl,CN(C)CS(=O)(=O)NCc1ccccc1,[CH2]N(C)C + O=[S](=O)NCc1ccccc1,275
carboxy,CN(C)CS(=O)(=O)NCC(=O)O,[CH2]N(C)C + O=C(O)CN[S](=O)=O,276
methylthio,CSCNS(=O)(=O)CN(C)C,CSCN[S](=O)=O + [CH2]N(C)C,277
chloro,CN(C)CS(=O)(=O)NCCl,[CH2]N(C)C + O=[S](=O)NCCl,278
bromo,CN(C)CS(=O)(=O)NCBr,[CH2]N(C)C + O=[S](=O)NCBr,279
acetamido,CC(=O)NCNS(=O)(=O)CN(C)C,CC(=O)NCN[S](=O)=O + [CH2]N(C)C,279
trifluoromethyl,CN(C)CS(=O)(=O)NCC(F)(F)F,[CH2]N(C)C + O=[S](=O)NCC(F)(F)F,280
dimethylamino,CN(C)CNS(=O)(=O)CN(C)C,CN(C)CN[S](=O)=O + [CH2]N(C)C,281
methoxy,COCNS(=O)(=O)CN(C)C,COCN[S](=O)=O + [CH2]N(C)C,282
mercapto,CN(C)CS(=O)(=O)NCS,[CH2]N(C)C + O=[S](=O)NCS,282
formyl,CN(C)CS(=O)(=O)NCC=O,[CH2]N(C)C + O=CCN[S](=O)=O,283
hydroxymethyl,CN(C)CS(=O)(=O)NCCO,[CH2]N(C)C + O=[S](=O)NCCO,283
carbamoyl,CN(C)CS(=O)(=O)NCC(N)=O,[CH2]N(C)C + NC(=O)CN[S](=O)=O,284
acetyl,CC(=O)CNS(=O)(=O)CN(C)C,CC(=O)CN[S](=O)=O + [CH2]N(C)C,285
methylsulfonyl,CN(C)CS(=O)(=O)NCS(C)(=O)=O,[CH2]N(C)C + CS(=O)(=O)CN[S](=O)=O,286
fluoro,CN(C)CS(=O)(=O)NCF,[CH2]N(C)C + O=[S](=O)NCF,286
cyano,CN(C)CS(=O)(=O)NCC#N,[CH2]N(C)C + N#CCN[S](=O)=O,289
nitro,CN(C)CS(=O)(=O)NC[N+](=O)[O-],[CH2]N(C)C + O=[N+]([O-])CN[S](=O)=O,292
hydroxy,CN(C)CS(=O)(=O)NCO,[CH2]N(C)C + O=[S](=O)NCO,295

**Deprotonation enthalpy**

substituent,molecule,product,deprotonation enthalpy (kJ/mol)
nitro,O=C(OC[N+](=O)[O-])C(O)C1CC1,O=C(O[CH-][N+](=O)[O-])C(O)C1CC1,1457
formyl,O=CCOC(=O)C(O)C1CC1,O=C[CH-]OC(=O)C(O)C1CC1,1469
acetyl,CC(=O)COC(=O)C(O)C1CC1,CC(=O)[CH-]OC(=O)C(O)C1CC1,1471
methylsulfonyl,CS(=O)(=O)COC(=O)C(O)C1CC1,CS(=O)(=O)[CH-]OC(=O)C(O)C1CC1,1494
carboxy,O=C(O)COC(=O)C(O)C1CC1,O=C(O)[CH-]OC(=O)C(O)C1CC1,1496
cyano,N#CCOC(=O)C(O)C1CC1,N#C[CH-]OC(=O)C(O)C1CC1,1498
methoxycarbonyl,COC(=O)COC(=O)C(O)C1CC1,COC(=O)[CH-]OC(=O)C(O)C1CC1,1508
carbamoyl,NC(=O)COC(=O)C(O)C1CC1,NC(=O)[CH-]OC(=O)C(O)C1CC1,1524

**Proton affinity**

substituent,molecule,product,proton affinity (kJ/mol)
nitro,CC(=O)Nc1cnc([N+](=O)[O-])cn1,CC(=O)Nc1cnc([N+](=O)[O-])c[nH+]1,870
trifluoromethyl,CC(=O)Nc1cnc(C(F)(F)F)cn1,CC(=O)Nc1cnc(C(F)(F)F)c[nH+]1,888
methylsulfonyl,CC(=O)Nc1cnc(S(C)(=O)=O)cn1,CC(=O)Nc1cnc(S(C)(=O)=O)c[nH+]1,891
carboxy,CC(=O)Nc1cnc(C(=O)O)cn1,CC(=O)Nc1cnc(C(=O)O)c[nH+]1,894
carbamoyl,CC(=O)Nc1cnc(C(N)=O)cn1,CC(=O)Nc1cnc(C(N)=O)c[nH+]1,910
methoxycarbonyl,COC(=O)c1cnc(NC(C)=O)cn1,COC(=O)c1c[nH+]c(NC(C)=O)cn1,915
mercapto,CC(=O)Nc1cnc(S)cn1,CC(=O)Nc1cnc(S)c[nH+]1,918
acetoxy,CC(=O)Nc1cnc(OC(C)=O)cn1,CC(=O)Nc1cnc(OC(C)=O)c[nH+]1,923
methylthio,CSc1cnc(NC(C)=O)cn1,CSc1c[nH+]c(NC(C)=O)cn1,929
methoxy,COc1cnc(NC(C)=O)cn1,COc1c[nH+]c(NC(C)=O)cn1,930
hydroxymethyl,CC(=O)Nc1cnc(CO)cn1,CC(=O)Nc1cnc(CO)c[nH+]1,934
ethyl,CCc1cnc(NC(C)=O)cn1,CCc1c[nH+]c(NC(C)=O)cn1,935
isopropyl,CC(=O)Nc1cnc(C(C)C)cn1,CC(=O)Nc1cnc(C(C)C)c[nH+]1,937
tert-butyl,CC(=O)Nc1cnc(C(C)(C)C)cn1,CC(=O)Nc1cnc(C(C)(C)C)c[nH+]1,942
amino,CC(=O)Nc1cnc(N)cn1,CC(=O)Nc1cnc(N)c[nH+]1,943
benzyl,CC(=O)Nc1cnc(Cc2ccccc2)cn1,CC(=O)Nc1cnc(Cc2ccccc2)c[nH+]1,943
aminomethyl,CC(=O)Nc1cnc(CN)cn1,CC(=O)Nc1cnc(CN)c[nH+]1,944
dimethylamino,CC(=O)Nc1cnc(N(C)C)cn1,CC(=O)Nc1cnc(N(C)C)c[nH+]1,960